## Geometry (calculated, gas phase, Å, at the energy minimum)

### O=C(C(=O)C(F)F)c1ccccc1, C9H6F2O2

Rotational constants (GHz): 1.892, 0.438, 0.398

19
C9H6F2O2
O -2.142 0.460 0.838
C -1.238 -0.122 0.270
C -1.669 -1.323 -0.573
O -1.096 -2.380 -0.571
C -2.982 -1.104 -1.336
F -2.785 -0.048 -2.168
F -3.256 -2.185 -2.080
C 0.187 0.233 0.407
C 1.180 -0.371 -0.368
C 2.503 0.029 -0.223
C 2.836 1.019 0.694
C 1.846 1.621 1.469
C 0.525 1.234 1.324
H -3.822 -0.883 -0.683
H 0.926 -1.149 -1.071
H 3.272 -0.436 -0.822
H 3.867 1.323 0.806
H 2.109 2.391 2.180
H -0.261 1.690 1.908

### Cc1ccc(-c2ccc(-c3ccncc3)o2)cc1, C16H13NO

Rotational constants (GHz): 1.316, 0.176, 0.155

31
C16H13NO
C 4.778 2.925 0.824
C 3.453 2.218 0.852
C 2.943 1.601 -0.289
C 1.736 0.917 -0.260
C 0.999 0.834 0.923
C -0.268 0.122 0.969
C -1.172 -0.118 1.963
C -2.223 -0.880 1.381
C -1.894 -1.056 0.069
C -2.543 -1.736 -1.036
C -3.767 -2.386 -0.862
C -4.351 -3.024 -1.945
N -3.816 -3.062 -3.170
C -2.646 -2.437 -3.326
C -1.976 -1.769 -2.310
O -0.702 -0.447 -0.190
C 1.502 1.455 2.070
C 2.709 2.135 2.030
H 5.587 2.236 1.069
H 4.805 3.738 1.547
H 4.982 3.336 -0.163
H 3.499 1.658 -1.216
H 1.358 0.447 -1.157
H -1.098 0.207 2.985
H -3.107 -1.248 1.870
H -4.260 -2.398 0.099
H -5.299 -3.532 -1.826
H -2.219 -2.472 -4.320
H -1.032 -1.284 -2.505
H 0.945 1.408 2.996
H 3.080 2.611 2.928